**Conformers (calculated, gas phase, atoms numbered as in the SMILES, hydrogens last, machine-learned potential, ±0.1 kcal/mol)**

**O=S(=O)(Nc1cccnn1)c1cnncc1/N=C\c1nnn[nH]1**

conformer	shape	energy above the lowest (kcal/mol)
1	O1-S2-N4-C5 -57°; S2-N4-C5-C6 35°; O1-S2-C11-C12 -25°; C15-C16-N17-C18 69°; N17-C18-C19-N20 6°	0.00
2	O1-S2-N4-C5 -178°; S2-N4-C5-C6 -54°; O1-S2-C11-C12 -125°; C15-C16-N17-C18 79°; N17-C18-C19-N20 -130°; hydrogen bond N23-H···O1 2.00 Å	0.26
3	O1-S2-N4-C5 178°; S2-N4-C5-C6 -168°; O1-S2-C11-C12 79°; C15-C16-N17-C18 87°; N17-C18-C19-N20 -153°; hydrogen bond N23-H···N10 1.94 Å	0.31
4	O1-S2-N4-C5 176°; S2-N4-C5-C6 58°; O1-S2-C11-C12 130°; C15-C16-N17-C18 -85°; N17-C18-C19-N20 167°	1.57
5	O1-S2-N4-C5 173°; S2-N4-C5-C6 -155°; O1-S2-C11-C12 -134°; C15-C16-N17-C18 -92°; N17-C18-C19-N20 -169°	2.55

**CS(=O)(=O)CC(=N)CC(=O)O**

conformer	shape	energy above the lowest (kcal/mol)
1	C1-S2-C5-C6 69°; S2-C5-C6-N7 -92°; C5-C6-C8-C9 -178°; C6-C8-C9-O10 4°; C8-C9-O11-H20 -179°; hydrogen bond N7-H···O10 2.02 Å	0.00
2	C1-S2-C5-C6 -71°; S2-C5-C6-N7 93°; C5-C6-C8-C9 -66°; C6-C8-C9-O10 10°; C8-C9-O11-H20 -179°	0.30
3	C1-S2-C5-C6 -61°; S2-C5-C6-N7 -37°; C5-C6-C8-C9 -68°; C6-C8-C9-O10 7°; C8-C9-O11-H20 -180°; hydrogen bond N7-H···O3 2.12 Å	0.69
4	C1-S2-C5-C6 -71°; S2-C5-C6-N7 94°; C5-C6-C8-C9 -84°; C6-C8-C9-O10 -119°; C8-C9-O11-H20 -180°	1.36
5	C1-S2-C5-C6 64°; S2-C5-C6-N7 -100°; C5-C6-C8-C9 65°; C6-C8-C9-O10 -8°; C8-C9-O11-H20 179°	1.55

**C/N=C(/Cc1ccc(N)cc1)C1CC1**

conformer	shape	energy above the lowest (kcal/mol)
1	N2-C3-C4-C5 -107°; C3-C4-C5-C6 -124°; C7-C8-N9-H22 -26°; N2-C3-C12-C13 -175°	0.00
2	N2-C3-C4-C5 -98°; C3-C4-C5-C6 47°; C7-C8-N9-H22 28°; N2-C3-C12-C13 165°	0.04
3	N2-C3-C4-C5 97°; C3-C4-C5-C6 -48°; C7-C8-N9-H22 28°; N2-C3-C12-C13 127°	0.10
4	N2-C3-C4-C5 118°; C3-C4-C5-C6 105°; C7-C8-N9-H22 28°; N2-C3-C12-C13 61°	1.11
5	N2-C3-C4-C5 -116°; C3-C4-C5-C6 -109°; C7-C8-N9-H22 155°; N2-C3-C12-C13 -135°	1.17

**C/N=C(\Cc1ccc(N)cc1)C1CC1**

conformer	shape	energy above the lowest (kcal/mol)
1	N2-C3-C4-C5 -107°; C3-C4-C5-C6 41°; C7-C8-N9-H22 -155°; N2-C3-C12-C13 26°	0.00
2	N2-C3-C4-C5 -112°; C3-C4-C5-C6 42°; C7-C8-N9-H22 156°; N2-C3-C12-C13 -39°	0.00
3	N2-C3-C4-C5 -112°; C3-C4-C5-C6 -132°; C7-C8-N9-H22 156°; N2-C3-C12-C13 -41°	0.01
4	N2-C3-C4-C5 -109°; C3-C4-C5-C6 -137°; C7-C8-N9-H22 -27°; N2-C3-C12-C13 23°	0.04
5	N2-C3-C4-C5 -113°; C3-C4-C5-C6 -131°; C7-C8-N9-H22 -156°; N2-C3-C12-C13 24°	0.05

**CC(=O)CCCCBr**

conformer	shape	energy above the lowest (kcal/mol)
1	C1-C2-C4-C5 -175°; C2-C4-C5-C6 70°; C4-C5-C6-C7 -178°; C5-C6-C7-Br8 -66°	0.00
2	C1-C2-C4-C5 -170°; C2-C4-C5-C6 63°; C4-C5-C6-C7 49°; C5-C6-C7-Br8 58°	0.31
3	C1-C2-C4-C5 81°; C2-C4-C5-C6 57°; C4-C5-C6-C7 53°; C5-C6-C7-Br8 58°	0.57
4	C1-C2-C4-C5 175°; C2-C4-C5-C6 176°; C4-C5-C6-C7 178°; C5-C6-C7-Br8 -68°	0.86
5	C1-C2-C4-C5 178°; C2-C4-C5-C6 173°; C4-C5-C6-C7 55°; C5-C6-C7-Br8 59°	0.94

**FC(F)(F)O[C@H]1CCC[C@H]2CCC[C@H](NC3CCCC3)[C@@H]21**

conformer	shape	energy above the lowest (kcal/mol)
1	F1-C2-O5-C6 177°; C2-O5-C6-C7 91°; C13-C14-N15-C16 64°; C14-N15-C16-C17 177°; O5 on C6 equatorial; C11 on C10 equatorial; C14 on C21 equatorial; C9 on C10 equatorial; N15 on C14 axial; C6 on C21 equatorial	0.00
2	F1-C2-O5-C6 62°; C2-O5-C6-C7 94°; C13-C14-N15-C16 91°; C14-N15-C16-C17 -66°; O5 on C6 equatorial; C11 on C10 equatorial; C14 on C21 equatorial; C9 on C10 equatorial; N15 on C14 axial; C6 on C21 equatorial	0.06
3	F1-C2-O5-C6 -178°; C2-O5-C6-C7 95°; C13-C14-N15-C16 89°; C14-N15-C16-C17 -68°; O5 on C6 equatorial; C11 on C10 equatorial; C14 on C21 equatorial; C9 on C10 equatorial; N15 on C14 axial; C6 on C21 equatorial	0.12
4	F1-C2-O5-C6 -56°; C2-O5-C6-C7 101°; C13-C14-N15-C16 68°; C14-N15-C16-C17 -102°; O5 on C6 equatorial; C11 on C10 equatorial; C14 on C21 equatorial; C9 on C10 equatorial; N15 on C14 axial; C6 on C21 equatorial	0.49
5	F1-C2-O5-C6 76°; C2-O5-C6-C7 -45°; C13-C14-N15-C16 124°; C14-N15-C16-C17 -65°; O5 on C6 equatorial; C11 on C10 equatorial; C14 on C21 equatorial; C9 on C10 equatorial; N15 on C14 axial; C6 on C21 equatorial	2.77